## Computed tautomeric equilibria (isolated molecules, 298.15 K, ±3 kJ/mol)

tautomer A,tautomer B,ΔH (A to B) (kJ/mol),ΔG (A to B) (kJ/mol)
O=S(=O)(N=c1nc[nH][nH]1)C1CCCCC1,O=S(=O)(Nc1nc[nH]n1)C1CCCCC1,-63,-65
O=S(=O)(Nc1nnc[nH]1)C1CCCCC1,O=S(=O)(Nc1nc[nH]n1)C1CCCCC1,-13,-14
O=S(=O)(N=c1[nH]cn[nH]1)C1CCCCC1,O=S(=O)(Nc1nc[nH]n1)C1CCCCC1,2,1
O=S(=O)(Nc1ncn[nH]1)C1CCCCC1,O=S(=O)(Nc1nc[nH]n1)C1CCCCC1,10,9